Reaction enthalpies from bond strengths (computed, isolated molecules, 298.15 K, bond dissociation enthalpies in kJ/mol, ±2 kJ/mol):

CN1CCC(Br)C1 + Br → BrC1CCN(Br)C1 + C; broken N-C in CN1CCC(Br)C1 321.9, Br-H in Br 364.7; formed N-Br in BrC1CCN(Br)C1 184.2, C-H in C 438.0; ΔH 686.6 - 622.2 = 64.4 kJ/mol

CN1CCC(C(N)=O)C1 + [H][H] → C + NC(=O)C1CCNC1; broken C-N in CN1CCC(C(N)=O)C1 332.9, H-H in [H][H] 435.4; formed C-H in C 438.0, N-H in NC(=O)C1CCNC1 392.5; ΔH 768.3 - 830.5 = -62.2 kJ/mol

CN1CCC(C=O)C1 + O → CN1CCC(C(=O)O)C1 + [H][H]; broken C-H in CN1CCC(C=O)C1 373.4, O-H in O 496.4; formed C-O in CN1CCC(C(=O)O)C1 459.9, H-H in [H][H] 435.4; ΔH 869.8 - 895.3 = -25.5 kJ/mol